# Heats of reaction (computed, isolated molecules, 298.15 K, from a machine-learned potential, ±0.05 eV)

reaction: type; ΔH (eV); Gibbs energy of reaction (eV)
CCOC(=O)c1c(C(=O)OC2CCCNCC2)cnnc1B(O)O + O[N+](=O)[O-] (nitric acid) ⇌ CCOC(=O)c1c(B(O)O)nnc([N+](=O)[O-])c1C(=O)OC1CCCNCC1 + O (water): nitration of the aromatic ring with nitric acid; -0.977; -0.898
CCOC(=O)c1c(C(=O)OC2CCCNCC2)cnnc1B(O)O + O (water) ⇌ CCOC(=O)c1c(C(=O)O)cnnc1B(O)O + OC1CCCNCC1: hydrolysis of the C(=O)-O bond; 0.153; 0.076
CCOC(=O)c1c(C(=O)OC2CCCNCC2)cnnc1B(O)O + C (methane) ⇌ CCOC=O + Cc1c(C(=O)OC2CCCNCC2)cnnc1B(O)O: exchange of groups with methane; 0.184; 0.062
CCOC(=O)c1c(C(=O)OC2CCCNCC2)cnnc1B(O)O + ClCl (chlorine) ⇌ CCOC(=O)c1c(C(=O)OC2CCCNC(Cl)C2)cnnc1B(O)O + Cl (hydrogen chloride): chlorination of a saturated carbon; -1.434; -1.367